Computed conformers (gas phase, atoms numbered as in the SMILES, hydrogens last, ±0.1 kcal/mol)

ON1CCN(Br)CC1

conformer	shape	ΔE (kcal/mol)
1	H9-O1-N2-C3 -121°; O1 on N2 axial; Br6 on N5 equatorial	0.00
2	H9-O1-N2-C3 121°; O1 on N2 axial; Br6 on N5 axial	1.28
3	H9-O1-N2-C3 -60°; O1 on N2 equatorial; Br6 on N5 axial	2.49

COCC(=O)c1cccc(C)c1

conformer	shape	ΔE (kcal/mol)
1	C1-O2-C3-C4 -65°; O2-C3-C4-O5 132°; C3-C4-C6-C7 -7°	0.00
2	C1-O2-C3-C4 65°; O2-C3-C4-O5 -132°; C3-C4-C6-C7 -173°	0.06
3	C1-O2-C3-C4 75°; O2-C3-C4-O5 -3°; C3-C4-C6-C7 0°	0.37
4	C1-O2-C3-C4 -75°; O2-C3-C4-O5 2°; C3-C4-C6-C7 -180°	0.51
5	C1-O2-C3-C4 175°; O2-C3-C4-O5 -131°; C3-C4-C6-C7 8°	1.00

CSCSc1ccccc1S(=O)(=O)c1nnno1

conformer	shape	ΔE (kcal/mol)
1	C1-S2-C3-S4 -67°; S2-C3-S4-C5 -66°; C3-S4-C5-C6 92°; C9-C10-S11-O12 -123°; C10-S11-C14-N15 -38°	0.00
2	C1-S2-C3-S4 77°; S2-C3-S4-C5 -172°; C3-S4-C5-C6 -94°; C9-C10-S11-O12 121°; C10-S11-C14-N15 -148°	0.46
3	C1-S2-C3-S4 -72°; S2-C3-S4-C5 174°; C3-S4-C5-C6 50°; C9-C10-S11-O12 130°; C10-S11-C14-N15 26°	0.92
4	C1-S2-C3-S4 80°; S2-C3-S4-C5 -83°; C3-S4-C5-C6 -45°; C9-C10-S11-O12 -131°; C10-S11-C14-N15 -43°	1.45
5	C1-S2-C3-S4 -70°; S2-C3-S4-C5 -63°; C3-S4-C5-C6 -60°; C9-C10-S11-O12 -14°; C10-S11-C14-N15 31°	1.56